Effects of one substituent (calculated, isolated molecules, 298.15 K, ±0.5 kcal/mol):

**Bond dissociation enthalpy**

substituent	molecule	product	bond dissociation enthalpy (kcal/mol)
phenyl	Oc1cnc(-c2ccccc2)cn1	Oc1cnc(-c2ccccc2)[c]n1 + [H]	106.9
tert-butyl	CC(C)(C)c1cnc(O)cn1	CC(C)(C)c1[c]nc(O)cn1 + [H]	107.4
vinyl	C=Cc1cnc(O)cn1	C=Cc1[c]nc(O)cn1 + [H]	108.2
cyclopropyl	Oc1cnc(C2CC2)cn1	Oc1cnc(C2CC2)[c]n1 + [H]	108.4
isopropyl	CC(C)c1cnc(O)cn1	CC(C)c1[c]nc(O)cn1 + [H]	108.4
acetoxy	CC(=O)Oc1cnc(O)cn1	CC(=O)Oc1[c]nc(O)cn1 + [H]	109.5
trifluoromethyl	Oc1cnc(C(F)(F)F)cn1	Oc1cnc(C(F)(F)F)[c]n1 + [H]	109.9
methoxycarbonyl	COC(=O)c1cnc(O)cn1	COC(=O)c1[c]nc(O)cn1 + [H]	110.3
formyl	O=Cc1cnc(O)cn1	O=Cc1[c]nc(O)cn1 + [H]	110.3
acetamido	CC(=O)Nc1cnc(O)cn1	CC(=O)Nc1[c]nc(O)cn1 + [H]	110.3
nitro	O=[N+]([O-])c1cnc(O)cn1	O=[N+]([O-])c1[c]nc(O)cn1 + [H]	110.7
carboxy	O=C(O)c1cnc(O)cn1	O=C(O)c1[c]nc(O)cn1 + [H]	111.2

**Imine formation with methylamine with CN**

substituent	molecule	product	reaction enthalpy (kcal/mol)
nitro	O=C1CCCC1[N+](=O)[O-]	CN=C1CCCC1[N+](=O)[O-] + O	-3.7
carboxymethyl	O=C(O)CC1CCCC1=O	CN=C1CCCC1CC(=O)O + O	-3.0
bromo	O=C1CCCC1Br	CN=C1CCCC1Br + O	-2.5
chloromethyl	O=C1CCCC1CCl	CN=C1CCCC1CCl + O	-1.8
dimethylamino	CN(C)C1CCCC1=O	CN=C1CCCC1N(C)C + O	-1.4
4-methoxyphenyl	COc1ccc(C2CCCC2=O)cc1	CN=C1CCCC1c1ccc(OC)cc1 + O	-1.3
amino	NC1CCCC1=O	CN=C1CCCC1N + O	-1.1
cyclobutyl	O=C1CCCC1C1CCC1	CN=C1CCCC1C1CCC1 + O	-0.9
methoxymethyl	COCC1CCCC1=O	CN=C1CCCC1COC + O	-0.9
methoxycarbonyl	COC(=O)C1CCCC1=O	CN=C1CCCC1C(=O)OC + O	-0.7
vinyl	C=CC1CCCC1=O	C=CC1CCCC1=NC + O	-0.6
tert-butyl	CC(C)(C)C1CCCC1=O	CN=C1CCCC1C(C)(C)C + O	-0.1